# Reaction thermochemistry, calculated (isolated molecules, 298.15 K, ±3 kJ/mol)

{"reaction": "CC(=O)c1nnns1 + hydroxylamine (NO) → CC(=NO)c1nnns1 + water (O)", "type": "oxime formation", "heat_of_reaction_kj_per_mol": -58.4, "delta_g_kj_per_mol": -49.0, "log10_k": 8.6}
{"reaction": "COC(=O)CNCS + chlorine (ClCl) → O=C(CNCS)OCCl + hydrogen chloride (Cl)", "type": "chlorination of a saturated carbon", "heat_of_reaction_kj_per_mol": -112.0, "delta_g_kj_per_mol": -109.4, "log10_k": 19.2}
{"reaction": "CSc1cc(O)ccn1 + nitric acid (O[N+](=O)[O-]) → CSc1cc(O)c([N+](=O)[O-])cn1 + water (O)", "type": "nitration of the aromatic ring with nitric acid", "heat_of_reaction_kj_per_mol": -135.7, "delta_g_kj_per_mol": -127.8, "log10_k": 22.4}
{"reaction": "O=[N+]([O-])CC#CCF + 3 hydrogen ([H][H]) → NCC#CCF + 2 water (O)", "type": "reduction of the nitro group with hydrogen", "heat_of_reaction_kj_per_mol": -451.6, "delta_g_kj_per_mol": -437.7, "log10_k": 76.7}